Bond dissociation enthalpies (calculated, gas phase, 298.15 K, ±2 kJ/mol):

**NC1CNC(=O)C1**

bond  radicals formed                        bond dissociation enthalpy (kJ/mol)
C-N   [NH2] (amino radical) + O=C1C[CH]CN1   355
N-H   [NH]C1CNC(=O)C1 + [H] (hydrogen atom)  420
C-H   N[C]1CNC(=O)C1 + [H] (hydrogen atom)   382
C-H   NC1[CH]NC(=O)C1 + [H] (hydrogen atom)  389
N-H   NC1C[N]C(=O)C1 + [H] (hydrogen atom)   451
C-H   NC1[CH]C(=O)NC1 + [H] (hydrogen atom)  403

**O=C(CCO)CC(O)c1ccc(F)cc1**

bond  radicals formed                                        bond dissociation enthalpy (kJ/mol)
C-C   O=[C]CC(O)c1ccc(F)cc1 + [CH2]CO                        365
C-C   [CH2]C(=O)CC(O)c1ccc(F)cc1 + [CH2]O                    346
C-O   [CH2]CC(=O)CC(O)c1ccc(F)cc1 + [OH] (hydroxyl radical)  400
C-C   O=[C]CCO + [CH2]C(O)c1ccc(F)cc1                        368
C-C   [CH2]C(=O)CCO + O[CH]c1ccc(F)cc1                       299
C-O   O=C(C[CH]c1ccc(F)cc1)CCO + [OH] (hydroxyl radical)     366
C-C   O=C(C[CH]O)CCO + Fc1cc[c]cc1                           416
C-F   O=C(CCO)CC(O)c1cc[c]cc1 + [F] (fluorine atom)          530
C-H   O=C([CH]CO)CC(O)c1ccc(F)cc1 + [H] (hydrogen atom)      393
C-H   O=C(C[CH]O)CC(O)c1ccc(F)cc1 + [H] (hydrogen atom)      397
O-H   [O]CCC(=O)CC(O)c1ccc(F)cc1 + [H] (hydrogen atom)       449
C-H   O=C([CH]C(O)c1ccc(F)cc1)CCO + [H] (hydrogen atom)      396
C-H   O=C(CCO)C[C](O)c1ccc(F)cc1 + [H] (hydrogen atom)       351
O-H   [O]C(CC(=O)CCO)c1ccc(F)cc1 + [H] (hydrogen atom)       452
C-H   O=C(CCO)CC(O)c1[c]cc(F)cc1 + [H] (hydrogen atom)       469
C-H   O=C(CCO)CC(O)c1c[c]c(F)cc1 + [H] (hydrogen atom)       482